## Proton affinities (calculated, isolated molecules, 298.15 K, ±0.03 eV)

### O=C(COc1ccccc1)Cc1ccco1

ion formed	atom	proton affinity (eV)
[OH+]=C(COc1ccccc1)Cc1ccco1	O	8.816
O=C(C[OH+]c1ccccc1)Cc1ccco1	O	8.657

### O=C(CBr)OC(=O)CCF

ion formed	atom	proton affinity (eV)
O=C(CBr)OC(=[OH+])CCF	O	8.412
O=C(CCF)OC(=[OH+])CBr	O	8.369

### CSC1CC1C=COc1ccccc1

ion formed	atom	proton affinity (eV)
C[SH+]C1CC1C=COc1ccccc1	S	8.991